Conformers, computed (gas phase, atoms numbered as in the SMILES, hydrogens last, from a machine-learned potential, ±0.4 kJ/mol):

**COC(=O)CC(=O)/N=C\C(F)F**

conformer: shape | relative energy (kJ/mol)
1: C1-O2-C3-O4 -1°; O2-C3-C5-C6 171°; C3-C5-C6-O7 113°; C5-C6-N8-C9 119°; N8-C9-C10-F11 114° | 0.00
2: C1-O2-C3-O4 0°; O2-C3-C5-C6 -179°; C3-C5-C6-O7 139°; C5-C6-N8-C9 103°; N8-C9-C10-F11 14° | 7.41
3: C1-O2-C3-O4 -4°; O2-C3-C5-C6 -81°; C3-C5-C6-O7 -3°; C5-C6-N8-C9 114°; N8-C9-C10-F11 -165° | 9.25
4: C1-O2-C3-O4 -2°; O2-C3-C5-C6 -58°; C3-C5-C6-O7 124°; C5-C6-N8-C9 -116°; N8-C9-C10-F11 48° | 10.24

**COC(=O)CC(=O)/N=C\C1CCC1**

1: C1-O2-C3-O4 -1°; O2-C3-C5-C6 163°; C3-C5-C6-O7 123°; C5-C6-N8-C9 119°; N8-C9-C10-C11 -130° | 0.00
2: C1-O2-C3-O4 -1°; O2-C3-C5-C6 171°; C3-C5-C6-O7 121°; C5-C6-N8-C9 118°; N8-C9-C10-C11 135° | 4.20